Proton affinities, calculated (gas phase, 298.15 K, machine-learned potential, ±0.5 kcal/mol)

CC(=O)Cc1cc(=O)cco1:

ion formed	atom	proton affinity (kcal/mol)
CC(=[OH+])Cc1cc(=O)cco1	O	194.5

CC(=O)Nc1cc(=O)cco1:

ion formed	atom	proton affinity (kcal/mol)
CC(=[OH+])Nc1cc(=O)cco1	O	199.7

CC(=O)c1cc(=O)cco1:

ion formed	atom	proton affinity (kcal/mol)
CC(=[OH+])c1cc(=O)cco1	O	192.1